Length of the C-C bond by substituent, calculated (gas phase)

| substituent | molecule | length of the C-C bond (Å) |
| --- | --- | --- |
| propynyl | CC#CC1=NCCO1 | 1.535 |
| 2-furyl | c1coc(C2=NCCO2)c1 | 1.536 |
| silyl | [SiH3]C1=NCCO1 | 1.536 |
| carboxymethyl | O=C(O)CC1=NCCO1 | 1.539 |
| methylsulfonyl | CS(=O)(=O)C1=NCCO1 | 1.539 |